# Bond dissociation enthalpies, computed (isolated molecules, 298.15 K, from a machine-learned potential, ±0.6 kcal/mol)

## O=CN1CCC(Cc2ccccc2)CC1

bond  radicals formed                                  bond dissociation enthalpy (kcal/mol)
C-N   formyl radical, [CH]=O + c1ccc(CC2CC[N]CC2)cc1   93.3
C-C   O=CN1CC[CH]CC1 + benzyl radical, [CH2]c1ccccc1   75.9
C-C   [CH2]C1CCN(C=O)CC1 + phenyl radical, [c]1ccccc1  101.9
C-H   O=[C]N1CCC(Cc2ccccc2)CC1 + hydrogen atom, [H]    92.2
C-H   O=CN1[CH]CC(Cc2ccccc2)CC1 + hydrogen atom, [H]   94.7
C-H   O=CN1C[CH]C(Cc2ccccc2)CC1 + hydrogen atom, [H]   98.9
C-H   O=CN1CC[C](Cc2ccccc2)CC1 + hydrogen atom, [H]    96.2
C-H   O=CN1CCC([CH]c2ccccc2)CC1 + hydrogen atom, [H]   86.9
C-H   O=CN1CCC(Cc2[c]cccc2)CC1 + hydrogen atom, [H]    110.7
C-H   O=CN1CCC(Cc2c[c]ccc2)CC1 + hydrogen atom, [H]    110.6
C-H   O=CN1CCC(Cc2cc[c]cc2)CC1 + hydrogen atom, [H]    111.0

## O=C(O)c1oc(C2CC2)cc1CO

bond  radicals formed                                     bond dissociation enthalpy (kcal/mol)
C-O   O=[C]c1oc(C2CC2)cc1CO + hydroxyl radical, [OH]      109.7
C-C   O=[C]O + OCc1[c]oc(C2CC2)c1                         115.4
C-C   O=C(O)c1o[c]cc1CO + [CH]1CC1                        121.9
C-C   O=C(O)c1[c]cc(C2CC2)o1 + [CH2]O                     108.3
C-O   [CH2]c1cc(C2CC2)oc1C(=O)O + hydroxyl radical, [OH]  81.2
O-H   [O]C(=O)c1oc(C2CC2)cc1CO + hydrogen atom, [H]       111.3
C-H   O=C(O)c1oc([C]2CC2)cc1CO + hydrogen atom, [H]       94.6
C-H   O=C(O)c1oc(C2[CH]C2)cc1CO + hydrogen atom, [H]      108.6
C-H   O=C(O)c1oc(C2CC2)[c]c1CO + hydrogen atom, [H]       120.1
C-H   O=C(O)c1oc(C2CC2)cc1[CH]O + hydrogen atom, [H]      77.3
O-H   [O]Cc1cc(C2CC2)oc1C(=O)O + hydrogen atom, [H]       105.4